**Geometry of N#CC[C@H]1N[C@@H]1CF, C5H7FN2, computed (isolated molecules, Å, at the energy minimum)**

15
N#CC[C@H]1N[C@@H]1CF C5H7FN2
C -0.0136 1.2402 -2.2342
H -1.4337 -1.6516 1.9492
H 1.7090 1.7097 -1.1491
N 0.7061 0.3709 1.3221
C 0.6781 1.4138 -0.9557
N -0.5722 1.0749 -3.2327
H 0.2031 2.2212 -0.3997
C 0.6335 0.1526 -0.1297
H -1.6213 -1.9125 0.1983
H 1.1677 -0.6982 -0.5309
H -1.3540 0.5640 0.7314
C -0.5307 -0.1409 0.7212
F 0.1662 -2.3837 0.9897
H 1.2109 -0.4025 1.7422
C -0.9491 -1.5579 0.9780

Rotational constants (GHz): 3.963, 1.130, 0.987